Conformers, calculated (gas phase, atoms numbered as in the SMILES, hydrogens last, machine-learned potential, ±0.1 kcal/mol):

CS(=O)(=O)c1nccc2c1C[C@H](C(=O)Nc1nnno1)CC2

conformer	shape	energy above the lowest (kcal/mol)
1	C1-S2-C5-N6 0°; C11-C12-C13-O14 -115°; C12-C13-N15-C16 13°; C13-N15-C16-N17 7°	0.00
2	C1-S2-C5-N6 -3°; C11-C12-C13-O14 -103°; C12-C13-N15-C16 11°; C13-N15-C16-N17 1°	0.41
3	C1-S2-C5-N6 -4°; C11-C12-C13-O14 -102°; C12-C13-N15-C16 8°; C13-N15-C16-N17 179°	1.45
4	C1-S2-C5-N6 -1°; C11-C12-C13-O14 -114°; C12-C13-N15-C16 11°; C13-N15-C16-N17 -179°	1.48
5	C1-S2-C5-N6 -5°; C11-C12-C13-O14 -22°; C12-C13-N15-C16 -1°; C13-N15-C16-N17 178°	1.75

CS(=O)(=O)c1nccc2ncc(C(=O)OCO)cc12

conformer	shape	energy above the lowest (kcal/mol)
1	C1-S2-C5-N6 1°; C11-C12-C13-O14 -2°; C12-C13-O15-C16 179°; C13-O15-C16-O17 67°; O15-C16-O17-H28 -74°; hydrogen bond O17-H···O14 2.22 Å	0.00
2	C1-S2-C5-N6 -1°; C11-C12-C13-O14 -179°; C12-C13-O15-C16 -179°; C13-O15-C16-O17 -68°; O15-C16-O17-H28 75°; hydrogen bond O17-H···O14 2.22 Å	0.57
3	C1-S2-C5-N6 1°; C11-C12-C13-O14 0°; C12-C13-O15-C16 175°; C13-O15-C16-O17 -84°; O15-C16-O17-H28 -68°	2.52